**Electron affinities of radicals, computed (gas phase, 298.15 K, ±0.5 kcal/mol)**

radical: anion | electron affinity (kcal/mol)
C=CC1C[C](C(C)=O)CO1: C=CC1C[C-](C(C)=O)CO1 | 41.1
[CH2]C(=O)C1COC(C=C)C1: C=CC1CC(C([CH2-])=O)CO1 | 49.9